Calculated reaction thermochemistry (isolated molecules, 298.15 K, from a machine-learned potential, ±0.8 kcal/mol):

reaction: type; reaction enthalpy (kcal/mol); Gibbs energy of reaction (kcal/mol)
CN(Cc1ccc(Cl)cc1)C(=O)CB(O)O + methane (C) -> CB(O)O + CC(=O)N(C)Cc1ccc(Cl)cc1: exchange of groups with methane; 7.5; 3.8
CN(Cc1ccc(Cl)cc1)C(=O)CB(O)O + water (O) -> CNCc1ccc(Cl)cc1 + O=C(O)CB(O)O: hydrolysis of the C(=O)-N bond; 7.7; 5.5
COC(=O)c1cccc(OCS)c1 + water (O) -> methanol (CO) + O=C(O)c1cccc(OCS)c1: hydrolysis of the C(=O)-O bond; 5.0; 3.7
COC(=O)c1cccc(OCS)c1 + nitric acid (O[N+](=O)[O-]) -> COC(=O)c1cc(OCS)ccc1[N+](=O)[O-] + water (O): nitration of the aromatic ring with nitric acid; -23.9; -22.3
CP(C)CP(C)(C)=O + chlorine (ClCl) -> CP(C)CP(C)(=O)CCl + hydrogen chloride (Cl): chlorination of a saturated carbon; -25.1; -24.6
CP(C)CP(C)(C)=O + chlorine (ClCl) -> CP(CCl)CP(C)(C)=O + hydrogen chloride (Cl): chlorination of a saturated carbon; -28.1; -27.2
C=COC(C=Cc1ccc(F)cc1)SC + nitric acid (O[N+](=O)[O-]) -> C=COC(C=Cc1ccc(F)c([N+](=O)[O-])c1)SC + water (O): nitration of the aromatic ring with nitric acid; -22.5; -20.7
C=COC(C=Cc1ccc(F)cc1)SC + chlorine (ClCl) -> C=COC(C=Cc1ccc(F)c(Cl)c1)SC + hydrogen chloride (Cl): chlorination of the aromatic ring; -25.9; -25.1
1-hydroxymethylnaphthalene (OCc1cccc2ccccc12) + nitric acid (O[N+](=O)[O-]) -> O=[N+]([O-])c1cc(CO)c2ccccc2c1 + water (O): nitration of the aromatic ring with nitric acid; -30.8; -29.3
1-hydroxymethylnaphthalene (OCc1cccc2ccccc12) + chlorine (ClCl) -> OC(Cl)c1cccc2ccccc12 + hydrogen chloride (Cl): chlorination of a saturated carbon; -32.1; -31.3
CC(=O)OCS(=O)(=O)NCS + chlorine (ClCl) -> O=C(CCl)OCS(=O)(=O)NCS + hydrogen chloride (Cl): chlorination of a saturated carbon; -20.9; -20.0
CC(=O)OCS(=O)(=O)NCS + water (O) -> acetic acid (CC(=O)O) + O=S(=O)(CO)NCS: hydrolysis of the C(=O)-O bond; 0.9; -0.8
CC(=O)OCOc1cccc(C(C)(C)C)c1 + water (O) -> acetic acid (CC(=O)O) + CC(C)(C)c1cccc(OCO)c1: hydrolysis of the C(=O)-O bond; 1.0; -1.0
CC(=O)OCOc1cccc(C(C)(C)C)c1 + chlorine (ClCl) -> CC(=O)OCOc1cccc(C(C)(C)CCl)c1 + hydrogen chloride (Cl): chlorination of a saturated carbon; -28.5; -27.7
N#CCOCCl + water (O) -> N#CCOCO + hydrogen chloride (Cl): exchange of chlorine for hydroxyl; 0.2; 0.7
N#CCOCCl + methane (C) -> acetonitrile (CC#N) + COCCl: exchange of groups with methane; -1.4; -2.7